**Calculated geometry of C=C(C)COC(=O)/C=C/N(C)C, C9H15NO2 (gas phase, Å, at the energy minimum)**

Rotational constants (GHz): 2.469, 0.340, 0.333

27
C9H15NO2
C 0.6879 -0.7916 -0.2033
H 0.7185 -0.9175 -1.2731
N 3.0566 -1.0778 0.2100
H 2.6910 -1.9204 -1.6596
H 4.5232 0.3073 0.8432
O -0.8102 -0.3978 1.6081
C 1.7830 -0.8251 0.5909
H -3.5695 -0.9884 -0.5814
H -2.3130 2.0244 1.3829
C -2.4291 2.1699 0.3088
H 4.9663 -1.4026 0.9810
H 1.6406 -0.6583 1.6517
O -1.5910 -0.5600 -0.5074
H -2.8282 3.1641 0.1203
H -5.0399 0.6119 -1.3843
H -2.9586 -0.5416 1.0326
C 3.3569 -1.1941 -1.1975
H -4.7524 2.4176 -1.1103
C -3.3184 1.1160 -0.2764
H 3.2414 -0.2374 -1.7174
C -4.4272 1.3971 -0.9626
C -0.6063 -0.5672 0.4251
H -1.4304 2.1102 -0.1261
H 4.3815 -1.5378 -1.3148
H 3.8036 -0.6984 2.1106
C 4.1468 -0.6926 1.0796
C -2.9230 -0.3099 -0.0307